Computed bond dissociation enthalpies (isolated molecules, 298.15 K, some bonds left out, ±0.5 kcal/mol)

**C[Si](C)(C)CC(O)B(O)O**

bond: radicals formed, bond dissociation enthalpy (kcal/mol)
C-Si: [CH3] (methyl radical) + C[Si](C)CC(O)B(O)O, 91.3
C-Si: C[Si](C)C + [CH2]C(O)B(O)O, 87.3
C-C: [CH2][Si](C)(C)C + O[CH]B(O)O, 72.1
C-O: C[Si](C)(C)C[CH]B(O)O + [OH] (hydroxyl radical), 83.8
C-B: C[Si](C)(C)C[CH]O + O[B]O, 95.4
B-O: C[Si](C)(C)CC(O)[B]O + [OH] (hydroxyl radical), 149.9
C-H: [CH2][Si](C)(C)CC(O)B(O)O + [H] (hydrogen atom), 99.1
C-H: C[Si](C)(C)[CH]C(O)B(O)O + [H] (hydrogen atom), 93.7
C-H: C[Si](C)(C)C[C](O)B(O)O + [H] (hydrogen atom), 79.8
O-H: C[Si](C)(C)CC([O])B(O)O + [H] (hydrogen atom), 99.4
O-H: C[Si](C)(C)CC(O)B([O])O + [H] (hydrogen atom), 109.4

**C[Si](C)(C)CC(O)O**

C-Si: [CH3] (methyl radical) + C[Si](C)CC(O)O, 92.5
C-Si: C[Si](C)C + [CH2]C(O)O, 92.4
C-C: [CH2][Si](C)(C)C + O[CH]O, 89.5
C-O: C[Si](C)(C)C[CH]O + [OH] (hydroxyl radical), 99.6
C-H: [CH2][Si](C)(C)CC(O)O + [H] (hydrogen atom), 101.3
C-H: C[Si](C)(C)[CH]C(O)O + [H] (hydrogen atom), 98.9
C-H: C[Si](C)(C)C[C](O)O + [H] (hydrogen atom), 95.7
O-H: C[Si](C)(C)CC([O])O + [H] (hydrogen atom), 105.6

**C[Si](C)(C)CC(O)c1ccc(F)cc1**

C-Si: [CH3] (methyl radical) + C[Si](C)CC(O)c1ccc(F)cc1, 92.7
C-Si: C[Si](C)C + [CH2]C(O)c1ccc(F)cc1, 92.7
C-C: [CH2][Si](C)(C)C + O[CH]c1ccc(F)cc1, 73.9
C-O: C[Si](C)(C)C[CH]c1ccc(F)cc1 + [OH] (hydroxyl radical), 81.9
C-C: C[Si](C)(C)C[CH]O + Fc1cc[c]cc1, 99.8
C-F: C[Si](C)(C)CC(O)c1cc[c]cc1 + [F] (fluorine atom), 126.6
C-H: [CH2][Si](C)(C)CC(O)c1ccc(F)cc1 + [H] (hydrogen atom), 101.3
C-H: C[Si](C)(C)[CH]C(O)c1ccc(F)cc1 + [H] (hydrogen atom), 98.6
C-H: C[Si](C)(C)C[C](O)c1ccc(F)cc1 + [H] (hydrogen atom), 82.1
O-H: C[Si](C)(C)CC([O])c1ccc(F)cc1 + [H] (hydrogen atom), 105.4
C-H: C[Si](C)(C)CC(O)c1[c]cc(F)cc1 + [H] (hydrogen atom), 112.9
C-H: C[Si](C)(C)CC(O)c1c[c]c(F)cc1 + [H] (hydrogen atom), 115.2

**C[Si](C)(C)CC(O)c1ccc(N)cc1**

C-Si: [CH3] (methyl radical) + C[Si](C)CC(O)c1ccc(N)cc1, 92.9
C-Si: C[Si](C)C + [CH2]C(O)c1ccc(N)cc1, 92.8
C-C: [CH2][Si](C)(C)C + Nc1ccc([CH]O)cc1, 74.2
C-O: C[Si](C)(C)C[CH]c1ccc(N)cc1 + [OH] (hydroxyl radical), 81.8
C-C: C[Si](C)(C)C[CH]O + Nc1cc[c]cc1, 100.3
C-N: C[Si](C)(C)CC(O)c1cc[c]cc1 + [NH2] (amino radical), 104.4
C-H: [CH2][Si](C)(C)CC(O)c1ccc(N)cc1 + [H] (hydrogen atom), 101.3
C-H: C[Si](C)(C)[CH]C(O)c1ccc(N)cc1 + [H] (hydrogen atom), 98.5
C-H: C[Si](C)(C)C[C](O)c1ccc(N)cc1 + [H] (hydrogen atom), 82.7
O-H: C[Si](C)(C)CC([O])c1ccc(N)cc1 + [H] (hydrogen atom), 105.3
C-H: C[Si](C)(C)CC(O)c1[c]cc(N)cc1 + [H] (hydrogen atom), 112.4
C-H: C[Si](C)(C)CC(O)c1c[c]c(N)cc1 + [H] (hydrogen atom), 113.2
N-H: C[Si](C)(C)CC(O)c1ccc([NH])cc1 + [H] (hydrogen atom), 90.8

**Cc1ccc(C(C)O)cc1**

C-C: [CH3] (methyl radical) + CC(O)c1cc[c]cc1, 103.3
C-C: Cc1cc[c]cc1 + C[CH]O, 99.4
C-C: Cc1ccc([CH]O)cc1 + [CH3] (methyl radical), 75.8
C-O: C[CH]c1ccc(C)cc1 + [OH] (hydroxyl radical), 83.6
C-H: [CH2]c1ccc(C(C)O)cc1 + [H] (hydrogen atom), 89.4
C-H: Cc1c[c]c(C(C)O)cc1 + [H] (hydrogen atom), 112.4
C-H: C[C](O)c1ccc(C)cc1 + [H] (hydrogen atom), 83.7
C-H: [CH2]C(O)c1ccc(C)cc1 + [H] (hydrogen atom), 103.1
O-H: Cc1ccc(C(C)[O])cc1 + [H] (hydrogen atom), 106.5

**Cc1ccc(CC(N)O)cc1**

C-C: [CH3] (methyl radical) + NC(O)Cc1cc[c]cc1, 103.4
C-C: Cc1cc[c]cc1 + [CH2]C(N)O, 105.2
C-C: [CH2]c1ccc(C)cc1 + N[CH]O, 76.0
C-N: Cc1ccc(C[CH]O)cc1 + [NH2] (amino radical), 89.3
C-O: Cc1ccc(C[CH]N)cc1 + [OH] (hydroxyl radical), 95.0
C-H: [CH2]c1ccc(CC(N)O)cc1 + [H] (hydrogen atom), 90.2
C-H: Cc1[c]cc(CC(N)O)cc1 + [H] (hydrogen atom), 112.4
C-H: Cc1c[c]c(CC(N)O)cc1 + [H] (hydrogen atom), 112.6
C-H: Cc1ccc([CH]C(N)O)cc1 + [H] (hydrogen atom), 91.3
C-H: Cc1ccc(C[C](N)O)cc1 + [H] (hydrogen atom), 94.6
N-H: Cc1ccc(CC([NH])O)cc1 + [H] (hydrogen atom), 101.8
O-H: Cc1ccc(CC(N)[O])cc1 + [H] (hydrogen atom), 106.6

**Cc1ccc(CC(O)[Si](C)(C)C)cc1**

C-C: [CH3] (methyl radical) + C[Si](C)(C)C(O)Cc1cc[c]cc1, 103.4
C-C: Cc1cc[c]cc1 + [CH2]C(O)[Si](C)(C)C, 101.9
C-C: [CH2]c1ccc(C)cc1 + C[Si](C)(C)[CH]O, 70.1
C-O: Cc1ccc(C[CH][Si](C)(C)C)cc1 + [OH] (hydroxyl radical), 90.0
C-Si: Cc1ccc(C[CH]O)cc1 + C[Si](C)C, 82.8
C-Si: Cc1ccc(CC(O)[Si](C)C)cc1 + [CH3] (methyl radical), 93.0
C-H: [CH2]c1ccc(CC(O)[Si](C)(C)C)cc1 + [H] (hydrogen atom), 89.4
C-H: Cc1[c]cc(CC(O)[Si](C)(C)C)cc1 + [H] (hydrogen atom), 112.3
C-H: Cc1c[c]c(CC(O)[Si](C)(C)C)cc1 + [H] (hydrogen atom), 112.4
C-H: Cc1ccc([CH]C(O)[Si](C)(C)C)cc1 + [H] (hydrogen atom), 86.9
C-H: Cc1ccc(C[C](O)[Si](C)(C)C)cc1 + [H] (hydrogen atom), 89.2
O-H: Cc1ccc(CC([O])[Si](C)(C)C)cc1 + [H] (hydrogen atom), 94.8
C-H: [CH2][Si](C)(C)C(O)Cc1ccc(C)cc1 + [H] (hydrogen atom), 101.0

**N#CC(O)CBr**

C-C: [C]#N + O[CH]CBr, 107.7
C-O: N#C[CH]CBr + [OH] (hydroxyl radical), 84.6
C-C: N#C[CH]O + [CH2]Br, 76.9
C-Br: [CH2]C(O)C#N + [Br] (bromine atom), 71.2
C-H: N#C[C](O)CBr + [H] (hydrogen atom), 85.4
O-H: N#CC([O])CBr + [H] (hydrogen atom), 110.5
C-H: N#CC(O)[CH]Br + [H] (hydrogen atom), 100.8